Bond dissociation enthalpies, computed (gas phase, 298.15 K, from a machine-learned potential, ±0.5 kcal/mol)

C#Cn1ccc(OC)n1

bond: radicals formed | bond dissociation enthalpy (kcal/mol)
- C-N: [C]#C + COC1=N[N]C=C1 | 111.3
- C-O: C#Cn1cc[c]n1 + methoxy radical (C[O]) | 108.7
- C-O: C#Cn1ccc([O])n1 + methyl radical ([CH3]) | 66.9
- C-H: [C]#Cn1ccc(OC)n1 + hydrogen atom ([H]) | 121.8
- C-H: C#Cn1[c]cc(OC)n1 + hydrogen atom ([H]) | 120.4
- C-H: C#Cn1c[c]c(OC)n1 + hydrogen atom ([H]) | 122.0
- C-H: C#Cn1ccc(O[CH2])n1 + hydrogen atom ([H]) | 99.0

C#Cc1nc(N)c[nH]1

- C-C: [C]#C + Nc1c[nH][c]n1 | 143.8
- C-N: C#Cc1n[c]c[nH]1 + amino radical ([NH2]) | 108.7
- C-H: [C]#Cc1nc(N)c[nH]1 + hydrogen atom ([H]) | 121.7
- N-H: C#Cc1nc([NH])c[nH]1 + hydrogen atom ([H]) | 87.4
- C-H: C#Cc1nc(N)[c][nH]1 + hydrogen atom ([H]) | 111.1
- N-H: C#CC1=NC(N)=C[N]1 + hydrogen atom ([H]) | 80.9

CC(=O)C=CCC#N

- C-C: methyl radical ([CH3]) + N#CCC=C[C]=O | 85.2
- C-C: acetyl radical (C[C]=O) + [CH]=CCC#N | 96.9
- C-C: [CH]=CC(C)=O + [CH2]C#N | 93.5
- C-C: [CH2]C=CC(C)=O + [C]#N | 102.4
- C-H: [CH2]C(=O)C=CCC#N + hydrogen atom ([H]) | 95.7
- C-H: CC(=O)[C]=CCC#N + hydrogen atom ([H]) | 111.2
- C-H: CC(=O)C=[C]CC#N + hydrogen atom ([H]) | 110.6
- C-H: CC(=O)C=C[CH]C#N + hydrogen atom ([H]) | 79.9

O=C(CO)ON=CF

- C-C: O=[C]ON=CF + [CH2]O | 89.4
- C-O: [CH2]C(=O)ON=CF + hydroxyl radical ([OH]) | 90.1
- C-O: O=[C]CO + [O]N=CF | 77.3
- N-O: [O]C(=O)CO + [N]=CF | 55.8
- C-F: [CH]=NOC(=O)CO + fluorine atom ([F]) | 118.9
- C-H: O=C([CH]O)ON=CF + hydrogen atom ([H]) | 84.4
- O-H: [O]CC(=O)ON=CF + hydrogen atom ([H]) | 109.6
- C-H: O=C(CO)ON=[C]F + hydrogen atom ([H]) | 111.3

COc1oncc1CO

- C-O: methyl radical ([CH3]) + [O]c1oncc1CO | 53.2
- C-O: methoxy radical (C[O]) + OCc1[c]onc1 | 109.1
- C-C: COc1[c]cno1 + [CH2]O | 107.7
- C-O: [CH2]c1cnoc1OC + hydroxyl radical ([OH]) | 82.9
- C-H: [CH2]Oc1oncc1CO + hydrogen atom ([H]) | 99.5
- C-H: COc1on[c]c1CO + hydrogen atom ([H]) | 116.1
- C-H: COc1oncc1[CH]O + hydrogen atom ([H]) | 87.6
- O-H: COc1oncc1C[O] + hydrogen atom ([H]) | 106.2

CSc1cccnn1

- C-S: methyl radical ([CH3]) + [S]c1cccnn1 | 75.3
- C-S: C[S] + [c]1cccnn1 | 85.7
- C-H: [CH2]Sc1cccnn1 + hydrogen atom ([H]) | 95.3
- C-H: CSc1[c]ccnn1 + hydrogen atom ([H]) | 111.4
- C-H: CSc1c[c]cnn1 + hydrogen atom ([H]) | 111.5
- C-H: CSc1cc[c]nn1 + hydrogen atom ([H]) | 109.0

CC(=O)OC(N)(O)CO

- C-C: methyl radical ([CH3]) + NC(O)(CO)O[C]=O | 93.3
- C-O: acetyl radical (C[C]=O) + NC([O])(O)CO | 97.0
- C-O: CC([O])=O + N[C](O)CO | 93.4
- C-N: CC(=O)O[C](O)CO + amino radical ([NH2]) | 92.9
- C-O: CC(=O)O[C](N)CO + hydroxyl radical ([OH]) | 102.2
- C-C: CC(=O)O[C](N)O + [CH2]O | 86.2
- C-O: [CH2]C(N)(O)OC(C)=O + hydroxyl radical ([OH]) | 97.2
- C-H: [CH2]C(=O)OC(N)(O)CO + hydrogen atom ([H]) | 98.6
- N-H: CC(=O)OC([NH])(O)CO + hydrogen atom ([H]) | 105.9
- O-H: CC(=O)OC(N)([O])CO + hydrogen atom ([H]) | 110.0
- C-H: CC(=O)OC(N)(O)[CH]O + hydrogen atom ([H]) | 96.5
- O-H: CC(=O)OC(N)(O)C[O] + hydrogen atom ([H]) | 106.4